**Conformers, computed (gas phase, atoms numbered as in the SMILES, hydrogens last, ±0.1 kcal/mol)**

**C=C[C@H]1CCC=C[C@@H]1C#N**

conformer	shape	relative energy (kcal/mol)
1	C1-C2-C3-C4 126°	0.00
2	C1-C2-C3-C4 114°	0.59
3	C1-C2-C3-C4 -117°	0.81
4	C1-C2-C3-C4 23°	1.71

**C[C@H]1OCS[C@H]2NCN([C@H](N)OC(F)(F)F)[C@@H]12**

conformer	shape	relative energy (kcal/mol)
1	C8-N9-C10-N11 62°; N9-C10-N11-H29 53°; N9-C10-O12-C13 -142°; C10-O12-C13-F14 65°; C1 on C2 equatorial; N7 on C6 equatorial; N9 on C17 axial	0.00
2	C8-N9-C10-N11 62°; N9-C10-N11-H29 175°; N9-C10-O12-C13 -139°; C10-O12-C13-F14 -56°; C1 on C2 equatorial; N7 on C6 equatorial; N9 on C17 axial	1.35
3	C8-N9-C10-N11 -176°; N9-C10-N11-H29 179°; N9-C10-O12-C13 -145°; C10-O12-C13-F14 66°	2.43
4	C8-N9-C10-N11 77°; N9-C10-N11-H29 -162°; N9-C10-O12-C13 -102°; C10-O12-C13-F14 -44°; C1 on C2 equatorial; N7 on C6 equatorial; N9 on C17 axial	2.76
5	C8-N9-C10-N11 62°; N9-C10-N11-H29 57°; N9-C10-O12-C13 -143°; C10-O12-C13-F14 -173°	3.89

**Cc1ccccc1C(=O)O[C@H]1CO[C@H](F)C[C@@H]2CCCCC[C@@H]2C1**

conformer	shape	relative energy (kcal/mol)
1	C6-C7-C8-O9 166°; C7-C8-O10-C11 173°; C8-O10-C11-C12 153°	0.00
2	C6-C7-C8-O9 -170°; C7-C8-O10-C11 179°; C8-O10-C11-C12 153°	0.04
3	C6-C7-C8-O9 -18°; C7-C8-O10-C11 179°; C8-O10-C11-C12 151°	0.34
4	C6-C7-C8-O9 -13°; C7-C8-O10-C11 -179°; C8-O10-C11-C12 80°	0.84